Effects of one substituent, computed (isolated molecules, 298.15 K, ±0.5 kcal/mol):

Bond dissociation enthalpy:

substituent: molecule | product | bond dissociation enthalpy (kcal/mol)
vinyl: C=CCS(=O)(=O)NCCN | C=C[CH]S(=O)(=O)NCCN + [H] | 87.9
ethynyl: C#CCS(=O)(=O)NCCN | C#C[CH]S(=O)(=O)NCCN + [H] | 90.9
phenyl: NCCNS(=O)(=O)Cc1ccccc1 | NCCNS(=O)(=O)[CH]c1ccccc1 + [H] | 92.2
hydroxy: NCCNS(=O)(=O)CO | NCCNS(=O)(=O)[CH]O + [H] | 92.3
mercapto: NCCNS(=O)(=O)CS | NCCNS(=O)(=O)[CH]S + [H] | 93.5
formyl: NCCNS(=O)(=O)CC=O | NCCNS(=O)(=O)[CH]C=O + [H] | 96.0
chloro: NCCNS(=O)(=O)CCl | NCCNS(=O)(=O)[CH]Cl + [H] | 97.5
acetoxy: CC(=O)OCS(=O)(=O)NCCN | CC(=O)O[CH]S(=O)(=O)NCCN + [H] | 99.1
isopropyl: CC(C)CS(=O)(=O)NCCN | CC(C)[CH]S(=O)(=O)NCCN + [H] | 100.0
nitro: NCCNS(=O)(=O)C[N+](=O)[O-] | NCCNS(=O)(=O)[CH][N+](=O)[O-] + [H] | 101.3
aminomethyl: NCCNS(=O)(=O)CCN | NC[CH]S(=O)(=O)NCCN + [H] | 101.4
methylsulfonyl: CS(=O)(=O)CS(=O)(=O)NCCN | CS(=O)(=O)[CH]S(=O)(=O)NCCN + [H] | 102.8

substituent: molecule | product | bond dissociation enthalpy (kcal/mol)
ethyl: C#CCNC(=O)CCC | C#C[CH2] + CCCC([NH])=O | 82.6
4-aminophenyl: C#CCNC(=O)Cc1ccc(N)cc1 | C#C[CH2] + [NH]C(=O)Cc1ccc(N)cc1 | 83.6
phenyl: C#CCNC(=O)Cc1ccccc1 | C#C[CH2] + [NH]C(=O)Cc1ccccc1 | 83.7
difluoromethyl: C#CCNC(=O)CC(F)F | C#C[CH2] + [NH]C(=O)CC(F)F | 83.7
mercapto: C#CCNC(=O)CS | C#C[CH2] + [NH]C(=O)CS | 84.1
trifluoromethyl: C#CCNC(=O)CC(F)(F)F | C#C[CH2] + [NH]C(=O)CC(F)(F)F | 84.2
acetyl: C#CCNC(=O)CC(C)=O | C#C[CH2] + CC(=O)CC([NH])=O | 84.5
carbamoyl: C#CCNC(=O)CC(N)=O | C#C[CH2] + [NH]C(=O)CC(N)=O | 84.8
ethynyl: C#CCNC(=O)CC#C | C#C[CH2] + C#CCC([NH])=O | 85.2
chloro: C#CCNC(=O)CCl | C#C[CH2] + [NH]C(=O)CCl | 85.4
methoxy: C#CCNC(=O)COC | C#C[CH2] + COCC([NH])=O | 85.7
fluoro: C#CCNC(=O)CF | C#C[CH2] + [NH]C(=O)CF | 86.5

Deprotonation enthalpy:

substituent: molecule | product | deprotonation enthalpy (kcal/mol)
nitro: NC(C(=O)NCBr)[N+](=O)[O-] | N[C-](C(=O)NCBr)[N+](=O)[O-] | 324.5
formyl: NC(C=O)C(=O)NCBr | N[C-](C=O)C(=O)NCBr | 329.8
carboxy: NC(C(=O)O)C(=O)NCBr | N[C-](C(=O)O)C(=O)NCBr | 330.1
cyano: N#CC(N)C(=O)NCBr | N#C[C-](N)C(=O)NCBr | 333.6
methylsulfonyl: CS(=O)(=O)C(N)C(=O)NCBr | CS(=O)(=O)[C-](N)C(=O)NCBr | 337.3
carbamoyl: NC(=O)C(N)C(=O)NCBr | NC(=O)[C-](N)C(=O)NCBr | 338.9
methoxycarbonyl: COC(=O)C(N)C(=O)NCBr | COC(=O)[C-](N)C(=O)NCBr | 341.0
4-fluorophenyl: NC(C(=O)NCBr)c1ccc(F)cc1 | N[C-](C(=O)NCBr)c1ccc(F)cc1 | 343.7
ethynyl: C#CC(N)C(=O)NCBr | C#C[C-](N)C(=O)NCBr | 344.3
vinyl: C=CC(N)C(=O)NCBr | C=C[C-](N)C(=O)NCBr | 344.7
trifluoromethyl: NC(C(=O)NCBr)C(F)(F)F | N[C-](C(=O)NCBr)C(F)(F)F | 345.0
phenyl: NC(C(=O)NCBr)c1ccccc1 | N[C-](C(=O)NCBr)c1ccccc1 | 345.5